## Computed heats of reaction (gas phase, 298.15 K, ±0.03 eV)

| reaction | type | ΔH (eV) | Gibbs energy of reaction (eV) |
| --- | --- | --- | --- |
| CC(C)CCc1cccc(O)c1 + C ⇌ CC + CCCCc1cccc(O)c1 | exchange of groups with methane | 0.182 | 0.123 |